**Bonds broken and formed, computed (isolated molecules, 298.15 K, bond dissociation enthalpies in kJ/mol, from a machine-learned potential, ±2 kJ/mol)**

CC(C)c1cccc(F)n1 + chlorine, ClCl → CC(C)(Cl)c1cccc(F)n1 + hydrogen chloride, Cl: ΔH -130.1 kJ/mol
  broken: C-H in CC(C)c1cccc(F)n1 359.7, Cl-Cl in chlorine, ClCl 242.0
  formed: C-Cl in CC(C)(Cl)c1cccc(F)n1 300.7, H-Cl in hydrogen chloride, Cl 431.1

Oc1cccc(CCc2ccccc2)c1 + hydrogen chloride, Cl → Clc1cccc(CCc2ccccc2)c1 + water, O: ΔH -4.3 kJ/mol
  broken: C-O in Oc1cccc(CCc2ccccc2)c1 467.5, Cl-H in hydrogen chloride, Cl 431.1
  formed: C-Cl in Clc1cccc(CCc2ccccc2)c1 406.5, O-H in water, O 496.4

OC(CF)CBr + hydrogen fluoride, F → OC(CF)CF + hydrogen bromide, Br: ΔH 33.7 kJ/mol
  broken: C-Br in OC(CF)CBr 297.8, F-H in hydrogen fluoride, F 570.3
  formed: C-F in OC(CF)CF 469.7, Br-H in hydrogen bromide, Br 364.7

CC(C)(C)N1CC1CCl + hydrogen, [H][H] → methane, C + CC(C)N1CC1CCl: ΔH -51.2 kJ/mol
  broken: C-C in CC(C)(C)N1CC1CCl 345.6, H-H in hydrogen, [H][H] 435.4
  formed: C-H in methane, C 438.0, C-H in CC(C)N1CC1CCl 394.2

(4-(trifluoromethyl)phenyl)cyclopropane, FC(F)(F)c1ccc(C2CC2)cc1 + hydrogen sulfide, S → FC(F)(F)c1ccc(C2CC2S)cc1 + hydrogen, [H][H]: ΔH 55.7 kJ/mol
  broken: C-H in (4-(trifluoromethyl)phenyl)cyclopropane, FC(F)(F)c1ccc(C2CC2)cc1 453.6, S-H in hydrogen sulfide, S 380.5
  formed: C-S in FC(F)(F)c1ccc(C2CC2S)cc1 343.0, H-H in hydrogen, [H][H] 435.4

CC(=O)CS(=O)(=O)NCS(C)(=O)=O + water, O → methanol, CO + CS(=O)(=O)CNS(=O)(=O)CC=O: ΔH 94.0 kJ/mol
  broken: C-C in CC(=O)CS(=O)(=O)NCS(C)(=O)=O 360.9, O-H in water, O 496.4
  formed: C-O in methanol, CO 384.1, C-H in CS(=O)(=O)CNS(=O)(=O)CC=O 379.2